# Reaction thermochemistry (calculated, isolated molecules, 298.15 K, machine-learned potential, ±4 kJ/mol)

reaction	type	ΔH (kJ/mol)
CCN1CCN(c2ccccc2)CC1 + chlorine (ClCl) → ClCCN1CCN(c2ccccc2)CC1 + hydrogen chloride (Cl)	chlorination of a saturated carbon	-114.4
CCN1CCN(c2ccccc2)CC1 + chlorine (ClCl) → CCN1CCN(c2ccccc2)C(Cl)C1 + hydrogen chloride (Cl)	chlorination of a saturated carbon	-141.5
CCN1CCN(c2ccccc2)CC1 + nitric acid (O[N+](=O)[O-]) → CCN1CCN(c2ccccc2[N+](=O)[O-])CC1 + water (O)	nitration of the aromatic ring with nitric acid	-107.6
CCN1CCN(c2ccccc2)CC1 + chlorine (ClCl) → CCN1CCN(c2cccc(Cl)c2)CC1 + hydrogen chloride (Cl)	chlorination of the aromatic ring	-125.4